Conformers of COB(O)[C@]1(/N=N/[C@@H]2CCC[C@@H](/N=C/c3nnns3)C2)C[C@@H]1S, computed (gas phase, atoms numbered as in the SMILES, hydrogens last, from a machine-learned potential, ±0.1 kcal/mol):

conformer: shape | energy above the lowest (kcal/mol)
- 1: C1-O2-B3-O4 1°; O2-B3-O4-H27 -179°; O2-B3-C5-N6 29°; B3-C5-N6-N7 41°; N6-N7-C8-C9 -135°; N7 on C8 axial; N13 on C12 equatorial | 0.00
- 2: C1-O2-B3-O4 -4°; O2-B3-O4-H27 179°; O2-B3-C5-N6 -78°; B3-C5-N6-N7 -10°; N6-N7-C8-C9 124°; N7 on C8 equatorial; N13 on C12 axial | 1.44
- 3: C1-O2-B3-O4 -176°; O2-B3-O4-H27 180°; O2-B3-C5-N6 -70°; B3-C5-N6-N7 -7°; N6-N7-C8-C9 -114°; N7 on C8 equatorial; N13 on C12 axial | 2.23
- 4: C1-O2-B3-O4 -3°; O2-B3-O4-H27 0°; O2-B3-C5-N6 -70°; B3-C5-N6-N7 -12°; N6-N7-C8-C9 -116°; N7 on C8 equatorial; N13 on C12 axial | 2.29
- 5: C1-O2-B3-O4 -1°; O2-B3-O4-H27 -5°; O2-B3-C5-N6 -45°; B3-C5-N6-N7 -176°; N6-N7-C8-C9 -117°; N7 on C8 equatorial; N13 on C12 axial | 3.92